## Conformers, computed (isolated molecules, atoms numbered as in the SMILES, hydrogens last, ±0.004 eV)

### C=C[C@@]1(CC(=O)c2cnno2)CC[C@@H]2CCC[C@H]2O1

conformer,shape,ΔE (eV)
1,C1-C2-C3-C4 120°; C2-C3-C4-C5 -72°; C3-C4-C5-O6 -92°; C4-C5-C7-C8 -165°; C2 on C3 equatorial; C4 on C3 axial; C15 on C14 equatorial; C17 on C18 equatorial,0.000
2,C1-C2-C3-C4 124°; C2-C3-C4-C5 -52°; C3-C4-C5-O6 98°; C4-C5-C7-C8 158°; C2 on C3 equatorial; C4 on C3 axial; C15 on C14 equatorial; C17 on C18 equatorial,0.004
3,C1-C2-C3-C4 111°; C2-C3-C4-C5 50°; C3-C4-C5-O6 78°; C4-C5-C7-C8 176°; C2 on C3 equatorial; C4 on C3 axial; C15 on C14 equatorial; C17 on C18 equatorial,0.069
4,C1-C2-C3-C4 113°; C2-C3-C4-C5 58°; C3-C4-C5-O6 8°; C4-C5-C7-C8 -179°; C2 on C3 equatorial; C4 on C3 axial; C15 on C14 equatorial; C17 on C18 equatorial,0.078

### C=C[C@@]1(CC(=O)c2cnno2)CC[C@H]2CCC[C@H]2O1

conformer,shape,ΔE (eV)
1,C1-C2-C3-C4 128°; C2-C3-C4-C5 -58°; C3-C4-C5-O6 95°; C4-C5-C7-C8 162°,0.000
2,C1-C2-C3-C4 112°; C2-C3-C4-C5 58°; C3-C4-C5-O6 5°; C4-C5-C7-C8 179°; C2 on C3 equatorial; C4 on C3 axial; C15 on C14 axial; C17 on C18 equatorial,0.077
3,C1-C2-C3-C4 123°; C2-C3-C4-C5 -175°; C3-C4-C5-O6 -90°; C4-C5-C7-C8 -4°,0.082
4,C1-C2-C3-C4 119°; C2-C3-C4-C5 63°; C3-C4-C5-O6 2°; C4-C5-C7-C8 179°,0.091

### C=C[C@@]1(CC(F)F)CO[C@@H](F)[C@@H]1F

conformer,shape,ΔE (eV)
1,C1-C2-C3-C4 -131°; C2-C3-C4-C5 60°; C3-C4-C5-F6 -179°,0.000
2,C1-C2-C3-C4 1°; C2-C3-C4-C5 171°; C3-C4-C5-F6 168°,0.049
3,C1-C2-C3-C4 -25°; C2-C3-C4-C5 -58°; C3-C4-C5-F6 -179°,0.064
4,C1-C2-C3-C4 -124°; C2-C3-C4-C5 -51°; C3-C4-C5-F6 75°,0.087
5,C1-C2-C3-C4 -112°; C2-C3-C4-C5 171°; C3-C4-C5-F6 -173°,0.111

### C=C[C@@]1(CC(F)F)CO[C@@H](F)[C@H]1F

conformer,shape,ΔE (eV)
1,C1-C2-C3-C4 -109°; C2-C3-C4-C5 60°; C3-C4-C5-F6 178°,0.000
2,C1-C2-C3-C4 -14°; C2-C3-C4-C5 -67°; C3-C4-C5-F6 166°,0.007
3,C1-C2-C3-C4 -110°; C2-C3-C4-C5 52°; C3-C4-C5-F6 -177°,0.063
4,C1-C2-C3-C4 140°; C2-C3-C4-C5 -65°; C3-C4-C5-F6 -74°,0.109
5,C1-C2-C3-C4 -86°; C2-C3-C4-C5 -62°; C3-C4-C5-F6 73°,0.111

### C=C[C@@]1(CC(F)F)CO[C@H](F)[C@@H]1F

conformer,shape,ΔE (eV)
1,C1-C2-C3-C4 -110°; C2-C3-C4-C5 48°; C3-C4-C5-F6 61°,0.000
2,C1-C2-C3-C4 52°; C2-C3-C4-C5 58°; C3-C4-C5-F6 64°,0.035
3,C1-C2-C3-C4 107°; C2-C3-C4-C5 45°; C3-C4-C5-F6 -73°,0.046
4,C1-C2-C3-C4 143°; C2-C3-C4-C5 -67°; C3-C4-C5-F6 -175°,0.074
5,C1-C2-C3-C4 106°; C2-C3-C4-C5 80°; C3-C4-C5-F6 -170°,0.088

### C=C[C@@]1(CC)CCC[C@@H](NN)[C@@H](F)C1

conformer,shape,ΔE (eV)
1,C1-C2-C3-C4 -16°; C2-C3-C4-C5 -68°; C8-C9-N10-N11 -60°; C9-N10-N11-H31 -151°,0.000
2,C1-C2-C3-C4 126°; C2-C3-C4-C5 -66°; C8-C9-N10-N11 -61°; C9-N10-N11-H31 34°,0.027
3,C1-C2-C3-C4 -16°; C2-C3-C4-C5 -68°; C8-C9-N10-N11 -62°; C9-N10-N11-H31 -84°,0.031
4,C1-C2-C3-C4 10°; C2-C3-C4-C5 68°; C8-C9-N10-N11 -162°; C9-N10-N11-H31 89°,0.062
5,C1-C2-C3-C4 113°; C2-C3-C4-C5 168°; C8-C9-N10-N11 -60°; C9-N10-N11-H31 91°,0.068